# Enthalpies of isomers, computed (gas phase, 298.15 K)

## C12H10ClNO2 (±0.3 kcal/mol)

| isomer | relative enthalpy (kcal/mol) |
| --- | --- |
| O=[N+]([O-])[C@H]1C=C[C@@H](c2ccc(Cl)cc2)C=C1 | 0.0 |
| O=[N+]([O-])[C@H]1C=C[C@H](c2ccc(Cl)cc2)C=C1 | 1.2 |

## C8H13F3O3S (±0.2 kcal/mol)

| isomer | relative enthalpy (kcal/mol) |
| --- | --- |
| C[C@@H]1C[C@H](C(F)(F)F)C[C@@H](S(C)(=O)=O)O1 | 0.0 |
| C[C@@H]1C[C@H](C(F)(F)F)C[C@H](S(C)(=O)=O)O1 | 1.1 |
| C[C@@H]1C[C@@H](C(F)(F)F)C[C@H](S(C)(=O)=O)O1 | 2.6 |
| C[C@@H]1C[C@@H](C(F)(F)F)C[C@@H](S(C)(=O)=O)O1 | 3.0 |

## C4H3N3O2 (±0.4 kcal/mol)

| isomer | relative enthalpy (kcal/mol) |
| --- | --- |
| O=C(O)c1ccnnn1 | 0.0 |
| O=C(O)c1cnnnc1 | 1.6 |
| N#COCc1ncno1 | 23.8 |
| O=[N+]([O-])c1ccncn1 | 36.3 |

## C10H16N4O2Si (±0.3 kcal/mol)

| isomer | relative enthalpy (kcal/mol) |
| --- | --- |
| COC#C[C@@H](OC)[Si@](C)(CN)c1cncnn1 | 0.0 |
| COC#C[C@@H](OC)[Si@@](C)(CN)c1cncnn1 | 0.1 |

## C9H16S (±0.2 kcal/mol)

| isomer | relative enthalpy (kcal/mol) |
| --- | --- |
| CC(C)[C@@H]1C=CCC[C@H]1S | 0.0 |
| CC(C)[C@@H]1C=CCC[C@@H]1S | 0.3 |

## C11H13Cl (±0.2 kcal/mol)

| isomer | relative enthalpy (kcal/mol) |
| --- | --- |
| CCC/C=C/c1ccc(Cl)cc1 | 0.0 |
| CCC/C=C\c1ccc(Cl)cc1 | 1.8 |

## C10H12N2O3 (±0.7 kcal/mol)

| isomer | relative enthalpy (kcal/mol) |
| --- | --- |
| CC(=O)OCNC(=O)c1cccc(N)c1 | 0.0 |
| COC(=O)c1cccc(C(=O)NCN)c1 | 7.2 |
| COC(=O)c1cccc(NC(=O)CN)c1 | 7.2 |
| CC(=O)NCCc1cccc([N+](=O)[O-])c1 | 70.8 |
| CN(C[N+](=O)[O-])C(=O)Cc1ccccc1 | 79.4 |

## C5H10O (±0.16 kcal/mol)

| isomer | relative enthalpy (kcal/mol) |
| --- | --- |
| C/C=C(\O)CC | 0.0 |
| C/C=C(/O)CC | 1.0 |